# Geometry (calculated, gas phase, Å, at the energy minimum)

14
C4H3N5O2
H 1.1071 0.6381 -2.7174
H -0.3057 1.5186 -2.0903
C -0.2133 -0.0463 0.3589
C 0.4053 -0.8430 2.6211
N 1.8061 -0.3425 -0.4492
H -0.4818 -0.1436 -2.6222
C 0.1950 0.5549 -2.1340
O -2.2300 0.6502 -0.3633
N -1.5930 0.2439 0.5963
C 0.5429 0.0790 -0.7730
N 0.6228 -0.5362 1.3225
N 1.8651 -0.7090 0.7858
N 0.2945 -1.1269 3.7364
O -2.0150 0.0629 1.7283

Structure: Cc1nnn(C#N)c1[N+](=O)[O-]